Bonds broken and formed, computed (isolated molecules, 298.15 K, bond dissociation enthalpies in kcal/mol, ±0.6 kcal/mol)

COC(=O)c1ccc2cc(CN)oc2c1 + Cl (hydrogen chloride) → CCl (chloromethane) + NCc1cc2ccc(C(=O)O)cc2o1: ΔH -2.6 kcal/mol
  broken: C-O in COC(=O)c1ccc2cc(CN)oc2c1 87.3, Cl-H in Cl (hydrogen chloride) 103.0
  formed: C-Cl in CCl (chloromethane) 83.6, O-H in NCc1cc2ccc(C(=O)O)cc2o1 109.3

COC(N)C(=O)NCCc1ccccc1 + BrBr (bromine) → BrCc1ccccc1 + COC(N)C(=O)NCBr: ΔH -4.6 kcal/mol
  broken: C-C in COC(N)C(=O)NCCc1ccccc1 71.9, Br-Br in BrBr (bromine) 46.0
  formed: C-Br in BrCc1ccccc1 58.5, C-Br in COC(N)C(=O)NCBr 64.0

Cc1ccc2cccc(CN)c2c1 + [H][H] (hydrogen) → CN (methylamine) + Cc1ccc2ccccc2c1: ΔH -6.4 kcal/mol
  broken: C-C in Cc1ccc2cccc(CN)c2c1 95.2, H-H in [H][H] (hydrogen) 104.1
  formed: C-H in CN (methylamine) 92.7, C-H in Cc1ccc2ccccc2c1 113.0